**Vibrations of Cc1n[nH]c2c1[C@H](C#C[C@H]1Cc3csnc3C1)CNC2, C15H16N4S (computed, isolated molecules, harmonic)**

Frequencies (harmonic, cm-1): 13, 26, 37, 49, 88, 99, 110, 160, 174, 210, 231, 269, 291, 318, 328, 358, 393, 425, 438, 451, 469, 476, 503, 531, 555, 592, 638, 648, 670, 696, 704, 722, 756, 774, 792, 803, 806, 831, 852, 853, 895, 910, 928, 962, 974, 1002, 1006, 1026, 1066, 1070, 1093, 1098, 1132, 1143, 1157, 1163, 1190, 1206, 1210, 1222, 1230, 1260, 1283, 1295, 1312, 1322, 1350, 1356, 1363, 1398, 1408, 1409, 1436, 1474, 1480, 1482, 1490, 1491, 1496, 1498, 1506, 1522, 1544, 1608, 1634, 2296, 3021, 3039, 3040, 3042, 3045, 3049, 3083, 3093, 3100, 3105, 3124, 3137, 3143, 3241, 3493, 3687
Zero-point energy: 183.0 kcal/mol
Entropy at 298.15 K (vibrations below 60 cm^-1 counted as 60): 557.7 J/(mol K)
Rotational constants (GHz): 0.514, 0.242, 0.214